Electron affinities of radicals, computed (isolated molecules, 298.15 K, machine-learned potential, ±2 kJ/mol):

radical,anion,electron affinity (kJ/mol)
CCC1CCC[C](C(N)=O)O1,CCC1CCC[C-](C(N)=O)O1,109
O=C(O)[C]1CCN(Cl)C1,O=C(O)[C-]1CCN(Cl)C1,187
C=CC=C([CH]C(=O)O)C=O,C=CC=C(C=O)[CH-]C(=O)O,207
[CH2]C(=O)Oc1ccc2ccc(N(C)C)nc2c1,[CH2-]C(=O)Oc1ccc2ccc(N(C)C)nc2c1,216
N#Cc1nc2ccc(C[O])cc2[nH]1,N#Cc1nc2ccc(C[O-])cc2[nH]1,250
CCC1CCCC(C([NH])=O)O1,CCC1CCCC(C([NH-])=O)O1,290
C=CC=C(C=O)CC([O])=O,C=CC=C(C=O)CC(=O)[O-],356
[O]C(=O)C1CCN(Cl)C1,O=C([O-])C1CCN(Cl)C1,361
N#CC1=Nc2ccc(CO)cc2[N]1,N#Cc1nc2ccc(CO)cc2[n-]1,384